## Computed heats of reaction (isolated molecules, 298.15 K, ±0.6 kcal/mol)

reaction,type,heat of reaction (kcal/mol)
Clc1cccc(CBr)n1 + Cl = BrCc1ccccn1 + ClCl,reverse of the chlorination of the aromatic ring,30.4
ClC(Br)c1ccccn1 + Cl = BrCc1ccccn1 + ClCl,reverse of the chlorination of a saturated carbon,25.5
O=[N+]([O-])c1nnoc1CBr + O = BrCc1cnno1 + O[N+](=O)[O-],reverse of the nitration of the aromatic ring with nitric acid,21.2
ClC(Br)c1cnno1 + Cl = BrCc1cnno1 + ClCl,reverse of the chlorination of a saturated carbon,23.0
NCc1nc[nH]n1 + Br = BrCc1nc[nH]n1 + N,reverse of the exchange of bromine for amino,-3.3
O=[N+]([O-])c1nc(CBr)n[nH]1 + O = BrCc1nc[nH]n1 + O[N+](=O)[O-],reverse of the nitration of the aromatic ring with nitric acid,21.5
ClCc1ncns1 + Br = BrCc1ncns1 + Cl,reverse of the exchange of bromine for chlorine,-2.8
ClCc1nnn[nH]1 + Br = BrCc1nnn[nH]1 + Cl,reverse of the exchange of bromine for chlorine,-2.3
NCc1nnn[nH]1 + Br = BrCc1nnn[nH]1 + N,reverse of the exchange of bromine for amino,-0.9
Clc1[nH]ccc1Br + Cl = Brc1cc[nH]c1 + ClCl,reverse of the chlorination of the aromatic ring,26.3
O=[N+]([O-])c1[nH]ccc1Br + O = Brc1cc[nH]c1 + O[N+](=O)[O-],reverse of the nitration of the aromatic ring with nitric acid,27.9